Distorted molecules, calculated positions (Å) and forces (eV/Å, ±0.009). Atoms in the order of the SMILES, hydrogens last

Oc1cc(-c2ccncc2)on1:

Energy above the relaxed shape: 0.531 eV

atom x y z Fx Fy Fz
O1 -2.583 0.664 3.388 0.975 1.988 -4.003
C2 -1.655 0.154 2.519 -2.547 4.899 -1.853
C3 -1.345 0.775 1.214 0.538 -1.823 1.441
C4 -0.376 -0.096 0.762 -1.203 2.030 -0.918
C5 0.386 -0.075 -0.503 0.414 -1.983 1.766
C6 1.319 -1.110 -0.719 0.322 0.440 -1.475
C7 2.022 -1.102 -1.940 -0.921 0.754 0.956
N8 1.815 -0.141 -2.859 1.367 -1.317 -0.703
C9 0.942 0.799 -2.642 -0.535 0.864 0.696
C10 0.212 0.879 -1.450 -0.639 1.282 -1.230
O11 -0.174 -1.071 1.641 0.719 -0.420 0.032
N12 -0.966 -0.843 2.747 1.719 -3.772 1.509
H13 -2.621 0.128 4.106 -0.163 -2.526 3.383
H14 -1.761 1.656 0.783 -0.080 0.197 -0.147
H15 1.472 -1.900 -0.014 0.017 -0.143 0.346
H16 2.774 -1.845 -2.158 -0.033 -0.049 -0.098
H17 0.853 1.573 -3.405 -0.136 -0.256 0.173
H18 -0.516 1.680 -1.340 0.188 -0.164 0.126

Cc1ccc(N[C@@H](CC#N)C(=O)O)cc1:

Energy above the relaxed shape: 0.497 eV

atom x y z Fx Fy Fz
C1 2.885 -2.455 -1.582 0.427 -0.040 0.102
C2 1.689 -1.616 -1.160 1.409 -1.201 -0.580
C3 1.799 -0.248 -0.970 0.057 -0.730 -0.043
C4 0.674 0.464 -0.624 0.831 3.382 -0.113
C5 -0.558 -0.099 -0.492 -0.906 -0.712 0.582
N6 -1.742 0.648 -0.157 0.828 0.583 0.674
C7 -1.638 1.602 1.000 -0.031 0.296 -2.213
C8 -0.876 1.131 2.202 0.271 -0.215 0.589
C9 -1.483 -0.081 2.742 1.236 2.619 -0.914
N10 -2.036 -0.987 3.132 -1.450 -2.597 1.040
C11 -1.085 2.950 0.456 -0.356 -1.910 0.157
O12 -0.541 3.728 1.154 0.805 1.388 1.077
O13 -1.263 3.125 -0.835 0.962 2.642 0.213
C14 -0.608 -1.479 -0.644 -2.572 -0.527 0.321
C15 0.471 -2.249 -0.998 0.003 2.470 0.386
H16 3.018 -2.469 -2.677 -0.043 0.180 0.405
H17 2.815 -3.510 -1.274 -0.287 0.411 -0.020
H18 3.810 -2.080 -1.117 -0.263 0.010 -0.313
H19 2.754 0.239 -1.097 -0.029 0.083 0.037
H20 0.796 1.577 -0.533 -0.164 -1.155 0.012
H21 -2.529 0.051 -0.002 -0.172 -0.493 -0.041
H22 -2.662 1.857 1.253 -0.241 -0.209 0.268
H23 0.167 0.914 2.000 0.139 0.062 -0.317
H24 -0.879 1.925 2.942 -0.072 0.012 0.173
H25 -1.689 2.379 -1.169 -1.201 -2.381 -1.025
H26 -1.604 -1.949 -0.469 0.901 0.191 -0.193
H27 0.352 -3.263 -1.110 -0.081 -2.160 -0.265